Distorted molecules: computed positions (Å), displacements from the relaxed shape (Å), forces (kcal/mol/Å, ±0.2) and work on the way back, half of force times distance (kcal/mol); atoms in the order of the SMILES, hydrogens last

**N=C(CCCl)OCc1ccc(C(F)(F)F)cc1**

28
positions, displacements, forces, work
N 0.525 -2.358 -1.194 -0.034 0.090 0.199 -63.2 41.7 -85.9 5.6
C 0.390 -1.341 -2.046 -0.238 0.054 0.048 201.9 -56.8 242.6 19.7
C -0.059 -1.081 -3.262 0.051 -0.012 0.098 -45.3 -33.6 -242.2 12.8
C -0.953 0.018 -3.256 0.108 -0.082 -0.080 -52.5 102.1 83.4 10.4
Cl -2.288 -0.230 -1.945 0.040 0.059 0.033 1.0 -11.4 -8.8 0.5
O 1.359 -0.371 -1.687 -0.065 -0.011 0.064 -17.3 23.4 -39.0 0.8
C 2.085 -0.510 -0.470 0.020 -0.068 -0.006 6.2 54.7 4.9 1.8
C 1.217 0.067 0.610 0.073 0.019 -0.005 -65.0 -7.4 69.8 2.6
C 0.947 1.514 0.878 -0.037 0.096 0.064 142.5 -235.1 -173.7 19.5
C 0.308 1.856 1.816 0.193 -0.041 0.032 -289.4 96.4 256.6 25.8
C -0.596 0.846 2.530 0.005 -0.149 -0.032 47.9 202.8 30.8 15.5
C -1.321 1.716 3.516 0.186 0.224 -0.133 -52.3 -250.5 123.4 41.1
F -0.954 1.391 4.910 -0.050 -0.072 0.063 6.1 61.0 -79.7 4.9
F -2.732 0.563 3.843 -0.120 -0.182 0.085 38.5 34.5 -29.2 6.7
F -1.986 2.699 3.327 -0.087 -0.054 -0.116 -13.3 89.9 -9.6 1.3
C -0.381 -0.444 2.544 0.068 -0.069 0.166 33.1 54.1 -65.9 6.2
C 0.423 -0.762 1.464 0.002 0.084 0.060 66.0 -123.1 -34.3 6.1
H -0.157 -2.870 -1.725 -0.064 0.230 0.088 -17.1 -54.6 15.2 5.1
H -0.629 -1.866 -3.885 0.027 0.081 -0.185 22.2 4.1 39.2 3.2
H 0.772 -0.827 -4.068 0.156 -0.035 0.060 -24.8 -7.8 45.8 0.4
H -0.498 0.861 -2.636 0.039 -0.114 0.170 -7.7 -11.4 -45.3 3.4
H -1.606 0.281 -4.065 -0.037 -0.057 0.040 15.4 2.9 -16.9 0.7
H 2.901 0.345 -0.537 -0.031 0.137 0.018 -20.8 -56.1 -7.7 3.6
H 2.368 -1.575 -0.306 -0.015 -0.109 -0.022 4.4 26.2 0.5 1.5
H 1.423 2.201 0.450 -0.123 0.087 0.245 93.5 117.3 -103.6 13.3
H -0.163 2.984 1.938 -0.156 0.025 0.004 46.6 -61.4 -5.5 4.4
H -1.138 -0.958 2.898 -0.124 0.108 -0.087 -64.4 -79.8 53.3 2.6
H 0.484 -2.000 1.437 -0.046 -0.092 0.204 8.1 77.8 -18.2 5.6

Sum of the work: 225.1 kcal/mol. Energy above the relaxed shape: 241.1 kcal/mol

**C=CCc1ccc(C(N)=O)cc1**

23
positions, displacements, forces, work
C 2.579 2.001 0.146 -0.014 -0.001 0.065 5.4 46.4 -81.0 2.7
C 2.012 2.440 -1.063 0.000 0.016 -0.023 4.0 -84.7 113.5 2.0
C 0.800 1.835 -1.629 0.033 -0.007 0.029 -56.4 16.1 -36.8 1.5
C 0.169 0.650 -0.849 -0.005 -0.049 0.038 68.0 15.5 -92.0 2.3
C 0.570 -0.641 -1.203 -0.012 -0.028 -0.072 -14.8 -28.1 52.1 1.4
C 0.053 -1.706 -0.387 -0.010 -0.038 0.008 -3.9 58.2 -19.0 1.2
C -0.892 -1.429 0.624 -0.005 0.003 0.028 23.7 8.6 -13.0 0.2
C -1.378 -2.617 1.353 0.033 -0.005 0.005 -27.5 -62.4 42.9 0.2
N -2.600 -2.444 2.072 -0.009 -0.017 0.058 11.1 60.9 -46.2 1.9
O -0.826 -3.752 1.422 -0.015 -0.082 0.036 -22.6 73.6 -13.7 3.1
C -1.279 -0.072 0.885 0.015 0.052 0.032 -4.6 -84.7 -2.3 2.3
C -0.755 0.879 0.076 0.008 -0.051 -0.043 -52.2 72.8 62.6 3.4
H 3.547 2.468 0.385 0.057 -0.011 -0.065 -15.2 -7.3 7.5 0.6
H 2.231 1.162 0.701 0.035 -0.014 0.048 -7.3 -7.8 6.9 -0.1
H 2.436 3.207 -1.569 -0.012 -0.049 0.011 30.5 52.0 -33.4 1.6
H 0.972 1.550 -2.703 -0.034 0.037 -0.030 2.8 -3.1 21.6 0.4
H 0.026 2.697 -1.811 0.000 0.059 -0.045 22.7 -34.0 16.0 1.4
H 1.354 -0.854 -1.922 0.040 -0.050 -0.018 -6.3 5.0 -1.2 0.2
H 0.359 -2.689 -0.600 -0.021 -0.003 -0.029 3.7 -26.0 1.4 0.0
H -2.985 -3.321 2.341 0.019 -0.062 -0.056 -11.7 -6.9 4.0 0.0
H -3.255 -1.636 1.750 -0.040 0.061 0.024 37.0 -57.2 20.3 2.2
H -2.011 0.077 1.658 -0.011 -0.010 0.012 0.4 12.2 2.6 0.0
H -1.094 1.918 0.317 -0.021 -0.026 -0.017 13.3 -18.9 -12.9 -0.2

Sum of the work: 28.5 kcal/mol. Energy above the relaxed shape: 29.3 kcal/mol